# Conformers, computed (isolated molecules, atoms numbered as in the SMILES, hydrogens last, ±0.1 kcal/mol)

## C=C(C)/C=C\OCc1ccc(F)cc1

conformer	shape	energy above the lowest (kcal/mol)
1	C1-C2-C4-C5 180°; C4-C5-O6-C7 -170°; C5-O6-C7-C8 68°; O6-C7-C8-C9 -143°	0.00
2	C1-C2-C4-C5 180°; C4-C5-O6-C7 173°; C5-O6-C7-C8 174°; O6-C7-C8-C9 126°	0.61
3	C1-C2-C4-C5 179°; C4-C5-O6-C7 -173°; C5-O6-C7-C8 -178°; O6-C7-C8-C9 -84°	0.63

## CS[C@H]1SC[C@H](C(=O)O)[C@]2(O)CCC[C@]12C(C)(C)C

conformer	shape	energy above the lowest (kcal/mol)
1	C1-S2-C3-S4 63°; C5-C6-C7-O8 -123°; C6-C7-O9-H27 -180°; C6-C10-O11-H28 -64°; C14-C15-C16-C17 167°; hydrogen bond O11-H···O8 1.97 Å	0.00
2	C1-S2-C3-S4 78°; C5-C6-C7-O8 8°; C6-C7-O9-H27 9°; C6-C10-O11-H28 75°; C14-C15-C16-C17 -88°; S2 on C3 equatorial; C7 on C6 equatorial; O11 on C10 equatorial; C12 on C10 axial; C14 on C15 equatorial; C16 on C15 axial; hydrogen bond O9-H···O11 1.75 Å	0.05
3	C1-S2-C3-S4 76°; C5-C6-C7-O8 -120°; C6-C7-O9-H27 180°; C6-C10-O11-H28 -66°; C14-C15-C16-C17 80°; S2 on C3 equatorial; C7 on C6 equatorial; O11 on C10 equatorial; C12 on C10 axial; C14 on C15 equatorial; C16 on C15 axial; hydrogen bond O11-H···O8 2.02 Å	0.54
4	C1-S2-C3-S4 79°; C5-C6-C7-O8 115°; C6-C7-O9-H27 178°; C6-C10-O11-H28 -163°; C14-C15-C16-C17 31°; S2 on C3 equatorial; C7 on C6 equatorial; O11 on C10 equatorial; C12 on C10 axial; C14 on C15 equatorial; C16 on C15 axial	3.04
5	C1-S2-C3-S4 74°; C5-C6-C7-O8 -16°; C6-C7-O9-H27 180°; C6-C10-O11-H28 -41°; C14-C15-C16-C17 -159°; S2 on C3 equatorial; C7 on C6 equatorial; O11 on C10 equatorial; C12 on C10 axial; C14 on C15 equatorial; C16 on C15 axial	3.27

## CS[C@H]1SC[C@H](C(=O)O)[C@]2(O)CCC[C@@]12C(C)(C)C

conformer	shape	energy above the lowest (kcal/mol)
1	C1-S2-C3-S4 67°; C5-C6-C7-O8 -26°; C6-C7-O9-H27 -180°; C6-C10-O11-H28 60°; C14-C15-C16-C17 -61°	0.00
2	C1-S2-C3-S4 68°; C5-C6-C7-O8 -128°; C6-C7-O9-H27 179°; C6-C10-O11-H28 60°; C14-C15-C16-C17 -55°	0.10
3	C1-S2-C3-S4 -58°; C5-C6-C7-O8 -24°; C6-C7-O9-H27 -179°; C6-C10-O11-H28 55°; C14-C15-C16-C17 57°	1.02
4	C1-S2-C3-S4 149°; C5-C6-C7-O8 -28°; C6-C7-O9-H27 -180°; C6-C10-O11-H28 58°; C14-C15-C16-C17 56°	1.22

## CS[C@H]1SC[C@H](C(=O)O)[C@@]2(O)CCC[C@]12C(C)(C)C

conformer	shape	energy above the lowest (kcal/mol)
1	C1-S2-C3-S4 83°; C5-C6-C7-O8 -90°; C6-C7-O9-H27 -177°; C6-C10-O11-H28 58°; C14-C15-C16-C17 26°; S2 on C3 equatorial; C7 on C6 equatorial; O11 on C10 axial; C12 on C10 equatorial; C14 on C15 equatorial; C16 on C15 axial; hydrogen bond O11-H···O8 1.95 Å	0.00
2	C1-S2-C3-S4 76°; C5-C6-C7-O8 -77°; C6-C7-O9-H27 -178°; C6-C10-O11-H28 59°; C14-C15-C16-C17 -158°; S2 on C3 equatorial; C7 on C6 equatorial; O11 on C10 axial; C12 on C10 equatorial; C14 on C15 equatorial; C16 on C15 axial; hydrogen bond O11-H···O8 2.08 Å	0.59
3	C1-S2-C3-S4 76°; C5-C6-C7-O8 118°; C6-C7-O9-H27 -179°; C6-C10-O11-H28 61°; C14-C15-C16-C17 -38°; S2 on C3 equatorial; C7 on C6 equatorial; O11 on C10 axial; C12 on C10 equatorial; C14 on C15 equatorial; C16 on C15 axial	2.40
4	C1-S2-C3-S4 74°; C5-C6-C7-O8 108°; C6-C7-O9-H27 -6°; C6-C10-O11-H28 162°; C14-C15-C16-C17 -38°; S2 on C3 equatorial; C7 on C6 equatorial; O11 on C10 axial; C12 on C10 equatorial; C14 on C15 equatorial; C16 on C15 axial; hydrogen bond O9-H···O11 1.86 Å	4.31

## CS[C@H]1SC[C@@H](C(=O)O)[C@]2(O)CCC[C@]12C(C)(C)C

conformer	shape	energy above the lowest (kcal/mol)
1	C1-S2-C3-S4 71°; C5-C6-C7-O8 96°; C6-C7-O9-H27 176°; C6-C10-O11-H28 -49°; C14-C15-C16-C17 -86°; S2 on C3 axial; C7 on C6 equatorial; O11 on C10 axial; C12 on C10 equatorial; C14 on C15 axial; C16 on C15 equatorial; hydrogen bond O11-H···O8 1.88 Å	0.00
2	C1-S2-C3-S4 41°; C5-C6-C7-O8 -82°; C6-C7-O9-H27 5°; C6-C10-O11-H28 79°; C14-C15-C16-C17 31°; S2 on C3 axial; C7 on C6 equatorial; O11 on C10 axial; C12 on C10 equatorial; C14 on C15 axial; C16 on C15 equatorial; hydrogen bond O9-H···O11 1.70 Å	0.48
3	C1-S2-C3-S4 75°; C5-C6-C7-O8 74°; C6-C7-O9-H27 177°; C6-C10-O11-H28 -50°; C14-C15-C16-C17 -53°; hydrogen bond O11-H···O8 1.95 Å	1.27

## CC(C)COC(=O)[C@H](N)N(C)C

conformer	shape	energy above the lowest (kcal/mol)
1	C1-C2-C4-O5 -59°; C2-C4-O5-C6 -84°; C4-O5-C6-O7 -1°; O5-C6-C8-N9 -151°; C6-C8-N9-H23 -160°	0.00
2	C1-C2-C4-O5 -172°; C2-C4-O5-C6 88°; C4-O5-C6-O7 -2°; O5-C6-C8-N9 -144°; C6-C8-N9-H23 -42°	0.07
3	C1-C2-C4-O5 178°; C2-C4-O5-C6 79°; C4-O5-C6-O7 6°; O5-C6-C8-N9 -147°; C6-C8-N9-H23 -48°	0.63
4	C1-C2-C4-O5 179°; C2-C4-O5-C6 -82°; C4-O5-C6-O7 -3°; O5-C6-C8-N9 -43°; C6-C8-N9-H23 53°	1.54
5	C1-C2-C4-O5 -176°; C2-C4-O5-C6 -103°; C4-O5-C6-O7 -4°; O5-C6-C8-N9 -43°; C6-C8-N9-H23 53°	1.90